**Isomers (computed, gas phase, 298.15 K, ±0.011 eV)**

**C11H10FNO3**

isomer,relative enthalpy (eV)
C=C[C@@H](O/C=C/F)c1ccc([N+](=O)[O-])cc1,0.038
C=C[C@@H](O/C=C\F)c1ccc([N+](=O)[O-])cc1,0.000

**C7H9NO3S**

isomer,relative enthalpy (eV)
C#CCCC(=O)/N=C/S(C)(=O)=O,0.043
C#CCCC(=O)/N=C\S(C)(=O)=O,0.000

**C10H14BFN6O4S**

isomer,relative enthalpy (eV)
NC[C@@H](F)C(=O)Nc1nc(B(O)O)cnc1NC(=O)N[C@@H]1CS1,0.262
NC[C@@H](F)C(=O)Nc1nc(B(O)O)cnc1NC(=O)N[C@H]1CS1,0.000

**C10H13NO2**

isomer,relative enthalpy (eV)
c1onc2c1CC[C@@H]1CCOC[C@H]21,0.049
c1onc2c1CC[C@@H]1CCOC[C@@H]21,0.000